## Geometry (computed, gas phase, Å, at the energy minimum)

### NNC(=S)NCF, C2H6FN3S

Rotational constants (GHz): 2.552, 1.660, 1.089

13
NNC(=S)NCF C2H6FN3S
H 0.3652 1.1293 -0.0301
H -2.1132 1.2004 1.2659
H 1.7536 -0.9531 -1.5931
C -0.1475 -0.8045 0.1388
N -0.9802 -0.4292 1.1432
S -0.0710 -2.3956 -0.3227
H -1.5867 -1.1481 1.5008
H -0.9863 1.0511 2.4591
H 2.2311 0.7810 -1.4671
N -1.1646 0.9172 1.4737
C 1.4088 0.0727 -1.5195
F 0.6982 0.3695 -2.6747
N 0.5925 0.2092 -0.3743

### O=C(CO)OC(=O)CCF, C5H7FO4

Rotational constants (GHz): 2.538, 0.820, 0.694

17
O=C(CO)OC(=O)CCF C5H7FO4
C 1.6898 1.8605 -0.2093
H -2.2776 -1.1094 -0.6390
C -1.5320 -0.9574 0.1442
H 1.7368 0.2610 0.8738
C 0.3951 1.9437 -1.0007
H -0.5432 -2.8667 -0.0134
H 2.4334 1.4213 -0.8755
F -0.2692 -2.0545 1.8001
C -0.3720 -0.2232 -0.4679
H -1.9607 -2.8505 1.0691
O 0.1984 2.7326 -1.8668
O 0.6574 -0.7265 -0.8327
H -1.9875 -0.3325 0.9097
O -0.6473 1.0933 -0.6103
H 1.9776 2.8921 -0.0180
C -1.1022 -2.2839 0.7150
O 1.6031 1.2000 1.0218

### C#C[C@@H](C=C)O/C=C\c1cccs1, C11H10OS

Rotational constants (GHz): 1.805, 0.299, 0.297

23
C#C[C@@H](C=C)O/C=C\c1cccs1 C11H10OS
S 0.9192 -1.7871 -3.4713
C -0.5558 -0.7683 0.1295
C -0.5350 1.0154 1.6700
C -0.1964 -1.3844 -1.0036
H -4.0351 0.4489 2.8353
C 1.4738 0.6938 -3.6394
C 0.5140 0.4132 2.5652
C 0.4639 -0.7801 -2.1443
H 1.5219 0.5072 2.1801
C -1.9068 0.7938 2.1366
C 0.8297 0.5247 -2.3867
H -0.4271 -2.4389 -1.0597
O -0.3564 0.5649 0.3207
H -0.7254 -0.2838 4.1171
H 2.0337 -0.6331 -5.3054
H -1.0437 -1.3012 0.9346
C 1.5912 -0.4755 -4.3369
C -3.0358 0.6056 2.5120
H 0.6336 1.3208 -1.6887
H -0.3657 2.0900 1.5976
C 0.2788 -0.1853 3.7290
H 1.8315 1.6417 -4.0102
H 1.0918 -0.5825 4.3184